# Enthalpies of homolysis, computed (gas phase, 298.15 K, ±1.8 kJ/mol)

## OCCCN=C=S

bond	radicals formed	enthalpy of homolysis (kJ/mol)
O-H	[O]CCCN=C=S + [H] (hydrogen atom)	438.5
C-H	OC[CH]CN=C=S + [H] (hydrogen atom)	422.0
C-H	O[CH]CCN=C=S + [H] (hydrogen atom)	395.3
C-O	[OH] (hydroxyl radical) + [CH2]CCN=C=S	393.3
C-H	OCC[CH]N=C=S + [H] (hydrogen atom)	375.5
C-C	[CH2]O + [CH2]CN=C=S	367.1
C-C	[CH2]CO + [CH2]N=C=S	339.0
C-N	[CH2]CCO + [N]=C=S	311.8

## OCCN=C=S

bond	radicals formed	enthalpy of homolysis (kJ/mol)
O-H	[O]CCN=C=S + [H] (hydrogen atom)	446.5
C-O	[OH] (hydroxyl radical) + [CH2]CN=C=S	400.0
C-H	O[CH]CN=C=S + [H] (hydrogen atom)	399.7
C-H	OC[CH]N=C=S + [H] (hydrogen atom)	382.3
C-C	[CH2]O + [CH2]N=C=S	327.0
C-N	[CH2]CO + [N]=C=S	312.8

## OCN=C=S

bond	radicals formed	enthalpy of homolysis (kJ/mol)
O-H	[O]CN=C=S + [H] (hydrogen atom)	441.6
C-H	O[CH]N=C=S + [H] (hydrogen atom)	366.6
C-O	[OH] (hydroxyl radical) + [CH2]N=C=S	361.0
C-N	[CH2]O + [N]=C=S	301.9

## S=C=NCBr

bond	radicals formed	enthalpy of homolysis (kJ/mol)
C-H	S=C=N[CH]Br + [H] (hydrogen atom)	372.2
C-N	[N]=C=S + [CH2]Br	294.5
C-Br	[CH2]N=C=S + [Br] (bromine atom)	243.7

## S=C=NCC1CC1

bond	radicals formed	enthalpy of homolysis (kJ/mol)
C-H	S=C=NCC1[CH]C1 + [H] (hydrogen atom)	457.4
C-H	S=C=NC[C]1CC1 + [H] (hydrogen atom)	451.1
C-C	[CH2]N=C=S + [CH]1CC1	377.9
C-H	S=C=N[CH]C1CC1 + [H] (hydrogen atom)	370.3
C-N	[N]=C=S + [CH2]C1CC1	301.2

## S=C=NCC1CCC1

bond	radicals formed	enthalpy of homolysis (kJ/mol)
C-H	S=C=NCC1[CH]CC1 + [H] (hydrogen atom)	421.2
C-H	S=C=NC[C]1CCC1 + [H] (hydrogen atom)	420.1
C-H	S=C=NCC1C[CH]C1 + [H] (hydrogen atom)	419.6
C-H	S=C=N[CH]C1CCC1 + [H] (hydrogen atom)	367.3
C-C	[CH2]N=C=S + [CH]1CCC1	344.0
C-N	[N]=C=S + [CH2]C1CCC1	309.3